Bonds broken and formed, calculated (isolated molecules, 298.15 K, bond dissociation enthalpies in kJ/mol, ±2 kJ/mol):

CC(C)COC(=O)CCC(=O)O + F -> CC(C)COC(=O)CCF + O=CO; broken C-C in CC(C)COC(=O)CCC(=O)O 395, F-H in F 570; formed C-F in CC(C)COC(=O)CCF 470, C-H in O=CO 412; ΔH 965 - 882 = 83 kJ/mol

NCCCCOO + N -> NCCCOO + CN; broken C-C in NCCCCOO 342, N-H in N 449; formed C-N in NCCCOO 373, C-H in CN 388; ΔH 791 - 761 = 30 kJ/mol

C#CCC(C)CCN + S -> C#CCC(C)S + CCN; broken C-C in C#CCC(C)CCN 372, S-H in S 380; formed C-S in C#CCC(C)S 314, C-H in CCN 426; ΔH 752 - 740 = 12 kJ/mol